Bonds broken and formed (computed, isolated molecules, 298.15 K, bond dissociation enthalpies in kJ/mol, ±2 kJ/mol)

CN(C)c1ccc(C(C)(C)C)o1 + chloromethane (CCl) → neopentane (CC(C)(C)C) + CN(C)c1ccc(Cl)o1; broken C-C in CN(C)c1ccc(C(C)(C)C)o1 459.4, C-Cl in chloromethane (CCl) 349.7; formed C-C in neopentane (CC(C)(C)C) 366.4, C-Cl in CN(C)c1ccc(Cl)o1 424.6; ΔH 809.1 - 791.0 = 18.1 kJ/mol

CSc1nccc(C=O)n1 + chloromethane (CCl) → methane (C) + CSc1nc(Cl)cc(C=O)n1; broken H-C in CSc1nccc(C=O)n1 448.6, C-Cl in chloromethane (CCl) 349.7; formed H-C in methane (C) 438.0, C-Cl in CSc1nc(Cl)cc(C=O)n1 386.6; ΔH 798.3 - 824.6 = -26.3 kJ/mol

CN=CCCOC + methane (C) → CC=NC + CCOC; broken C-C in CN=CCCOC 379.8, C-H in methane (C) 438.0; formed C-C in CC=NC 379.4, C-H in CCOC 428.9; ΔH 817.8 - 808.3 = 9.5 kJ/mol